Computed geometry (isolated molecules, Å, at the energy minimum)

19
C6H9NO3
C 1.599 -0.305 1.448
C 0.479 -1.060 0.763
N 1.451 1.016 1.666
H -1.085 -1.366 -0.563
C -0.675 0.722 -0.689
H -2.300 1.582 -3.321
H -2.344 2.461 -1.766
H 2.251 1.483 2.054
H 0.762 1.543 1.146
C -0.428 -0.623 -0.131
H -0.837 2.392 -2.694
H 1.447 -2.958 0.821
O -1.412 0.608 -1.801
H -0.321 -3.045 0.625
H 0.416 -2.645 2.191
O -0.329 1.801 -0.255
C -1.741 1.851 -2.433
C 0.496 -2.519 1.112
O 2.571 -0.939 1.828

Structure: COC(=O)/C=C(/C)C(N)=O

19
C6H9NO3
H -0.647 -2.027 -3.411
O 0.854 -0.795 -1.732
O -1.675 1.235 2.208
C 1.628 -0.017 1.045
C -0.637 0.136 -0.076
C -1.059 -1.024 -3.488
H -1.673 0.426 0.025
O -1.321 -0.493 -2.186
C 0.169 0.318 0.978
C -0.245 -0.431 -1.384
H -2.018 -1.039 -3.993
H -0.102 1.514 4.090
H 1.815 -0.738 1.843
H -0.354 -0.390 -4.019
H 2.214 0.878 1.259
C -0.500 0.923 2.192
H 1.973 -0.439 0.109
N 0.303 1.095 3.274
H 1.277 0.869 3.266

Structure: COC(=O)/C=C(\C)C(N)=O

23
C8H12O3
H -0.947 -0.354 -1.198
H -2.392 0.036 0.508
H 1.760 -0.752 -4.468
H -1.077 -2.674 2.707
C 1.035 0.426 -1.564
H 2.917 -0.531 -3.125
H 1.580 1.603 0.817
O 0.899 -0.264 -2.715
C 0.599 1.579 1.272
H 0.211 2.598 1.327
C -1.657 0.425 1.212
C -1.400 -0.601 2.309
C 2.016 -0.153 -3.602
C -1.420 -2.046 1.891
H 2.174 0.884 -3.884
C -0.170 0.239 -0.734
H 0.662 1.215 2.298
H -2.438 -2.325 1.616
H -2.043 1.325 1.689
H -0.795 -2.191 1.010
O -1.169 -0.257 3.446
O 2.016 1.083 -1.312
C -0.364 0.736 0.498

Structure: COC(=O)/C=C(\C)CC(C)=O